Bond dissociation enthalpies (computed, gas phase, 298.15 K, machine-learned potential, ±2 kJ/mol):

**OCc1ccc2cccc(F)c2c1**

bond: radicals formed, bond dissociation enthalpy (kJ/mol)
C-O: [OH] + [CH2]c1ccc2cccc(F)c2c1, 338
C-C: [CH2]O + Fc1cccc2cc[c]cc12, 418
C-F: OCc1ccc2ccc[c]c2c1 + [F], 530
O-H: [O]Cc1ccc2cccc(F)c2c1 + [H], 441
C-H: O[CH]c1ccc2cccc(F)c2c1 + [H], 345
C-H: OCc1[c]cc2cccc(F)c2c1 + [H], 475
C-H: OCc1c[c]c2cccc(F)c2c1 + [H], 474
C-H: OCc1ccc2[c]ccc(F)c2c1 + [H], 477
C-H: OCc1ccc2c[c]cc(F)c2c1 + [H], 473
C-H: OCc1ccc2cc[c]c(F)c2c1 + [H], 483
C-H: OCc1[c]c2c(F)cccc2cc1 + [H], 478

**OCc1ccc2cccc(O)c2c1**

C-O: [OH] + [CH2]c1ccc2cccc(O)c2c1, 338
C-C: [CH2]O + Oc1cccc2cc[c]cc12, 418
C-O: OCc1ccc2ccc[c]c2c1 + [OH], 469
O-H: [O]Cc1ccc2cccc(O)c2c1 + [H], 441
C-H: O[CH]c1ccc2cccc(O)c2c1 + [H], 347
C-H: OCc1[c]cc2cccc(O)c2c1 + [H], 475
C-H: OCc1c[c]c2cccc(O)c2c1 + [H], 473
C-H: OCc1ccc2[c]ccc(O)c2c1 + [H], 477
C-H: OCc1ccc2c[c]cc(O)c2c1 + [H], 472
C-H: OCc1ccc2cc[c]c(O)c2c1 + [H], 475
O-H: [O]c1cccc2ccc(CO)cc12 + [H], 342
C-H: OCc1[c]c2c(O)cccc2cc1 + [H], 475

**OCc1ccc2cccc(S)c2c1**

C-O: [OH] + [CH2]c1ccc2cccc(S)c2c1, 337
C-C: [CH2]O + Sc1cccc2cc[c]cc12, 417
C-S: OCc1ccc2ccc[c]c2c1 + [SH], 367
O-H: [O]Cc1ccc2cccc(S)c2c1 + [H], 440
C-H: O[CH]c1ccc2cccc(S)c2c1 + [H], 343
C-H: OCc1[c]cc2cccc(S)c2c1 + [H], 475
C-H: OCc1c[c]c2cccc(S)c2c1 + [H], 473
C-H: OCc1ccc2[c]ccc(S)c2c1 + [H], 474
C-H: OCc1ccc2c[c]cc(S)c2c1 + [H], 472
C-H: OCc1ccc2cc[c]c(S)c2c1 + [H], 475
S-H: OCc1ccc2cccc([S])c2c1 + [H], 328
C-H: OCc1[c]c2c(S)cccc2cc1 + [H], 467

**OCc1cccc2ccc(-c3ccccc3)cc12**

C-O: [OH] + [CH2]c1cccc2ccc(-c3ccccc3)cc12, 337
C-C: [CH2]O + [c]1cccc2ccc(-c3ccccc3)cc12, 418
C-C: OCc1cccc2cc[c]cc12 + [c]1ccccc1, 496
O-H: [O]Cc1cccc2ccc(-c3ccccc3)cc12 + [H], 444
C-H: O[CH]c1cccc2ccc(-c3ccccc3)cc12 + [H], 347
C-H: OCc1[c]ccc2ccc(-c3ccccc3)cc12 + [H], 471
C-H: OCc1c[c]cc2ccc(-c3ccccc3)cc12 + [H], 472
C-H: OCc1cc[c]c2ccc(-c3ccccc3)cc12 + [H], 473
C-H: OCc1cccc2[c]cc(-c3ccccc3)cc12 + [H], 473
C-H: OCc1cccc2c[c]c(-c3ccccc3)cc12 + [H], 471
C-H: OCc1cccc2ccc(-c3[c]cccc3)cc12 + [H], 470
C-H: OCc1cccc2ccc(-c3c[c]ccc3)cc12 + [H], 471
C-H: OCc1cccc2ccc(-c3cc[c]cc3)cc12 + [H], 472
C-H: OCc1cccc2ccc(-c3ccccc3)[c]c12 + [H], 472

**OCc1cccc2ccc(C(F)(F)F)cc12**

C-O: [OH] + [CH2]c1cccc2ccc(C(F)(F)F)cc12, 337
C-C: [CH2]O + FC(F)(F)c1ccc2ccc[c]c2c1, 417
C-C: OCc1cccc2cc[c]cc12 + F[C](F)F, 463
C-F: OCc1cccc2ccc([C](F)F)cc12 + [F], 495
O-H: [O]Cc1cccc2ccc(C(F)(F)F)cc12 + [H], 442
C-H: O[CH]c1cccc2ccc(C(F)(F)F)cc12 + [H], 345
C-H: OCc1[c]ccc2ccc(C(F)(F)F)cc12 + [H], 472
C-H: OCc1c[c]cc2ccc(C(F)(F)F)cc12 + [H], 473
C-H: OCc1cc[c]c2ccc(C(F)(F)F)cc12 + [H], 475
C-H: OCc1cccc2[c]cc(C(F)(F)F)cc12 + [H], 475
C-H: OCc1cccc2c[c]c(C(F)(F)F)cc12 + [H], 478
C-H: OCc1cccc2ccc(C(F)(F)F)[c]c12 + [H], 476

**OCc1cccc2ccc(C3CC3)cc12**

C-O: [OH] + [CH2]c1cccc2ccc(C3CC3)cc12, 337
C-C: [CH2]O + [c]1cccc2ccc(C3CC3)cc12, 417
C-C: OCc1cccc2cc[c]cc12 + [CH]1CC1, 473
O-H: [O]Cc1cccc2ccc(C3CC3)cc12 + [H], 441
C-H: O[CH]c1cccc2ccc(C3CC3)cc12 + [H], 347
C-H: OCc1[c]ccc2ccc(C3CC3)cc12 + [H], 471
C-H: OCc1c[c]cc2ccc(C3CC3)cc12 + [H], 472
C-H: OCc1cc[c]c2ccc(C3CC3)cc12 + [H], 473
C-H: OCc1cccc2[c]cc(C3CC3)cc12 + [H], 472
C-H: OCc1cccc2c[c]c(C3CC3)cc12 + [H], 469
C-H: OCc1cccc2ccc([C]3CC3)cc12 + [H], 405
C-H: OCc1cccc2ccc(C3[CH]C3)cc12 + [H], 453
C-H: OCc1cccc2ccc(C3CC3)[c]c12 + [H], 471

**OCc1cccc2ccc(O)cc12**

C-O: [OH] + [CH2]c1cccc2ccc(O)cc12, 339
C-C: [CH2]O + Oc1ccc2ccc[c]c2c1, 418
C-O: OCc1cccc2cc[c]cc12 + [OH], 470
O-H: [O]Cc1cccc2ccc(O)cc12 + [H], 444
C-H: O[CH]c1cccc2ccc(O)cc12 + [H], 350
C-H: OCc1[c]ccc2ccc(O)cc12 + [H], 471
C-H: OCc1c[c]cc2ccc(O)cc12 + [H], 473
C-H: OCc1cc[c]c2ccc(O)cc12 + [H], 473
C-H: OCc1cccc2[c]cc(O)cc12 + [H], 474
C-H: OCc1cccc2c[c]c(O)cc12 + [H], 480
O-H: [O]c1ccc2cccc(CO)c2c1 + [H], 361
C-H: OCc1cccc2ccc(O)[c]c12 + [H], 477

**OCc1cccc2ccc(S)cc12**

C-O: [OH] + [CH2]c1cccc2ccc(S)cc12, 338
C-C: [CH2]O + Sc1ccc2ccc[c]c2c1, 418
C-S: OCc1cccc2cc[c]cc12 + [SH], 369
O-H: [O]Cc1cccc2ccc(S)cc12 + [H], 445
C-H: O[CH]c1cccc2ccc(S)cc12 + [H], 348
C-H: OCc1[c]ccc2ccc(S)cc12 + [H], 471
C-H: OCc1c[c]cc2ccc(S)cc12 + [H], 473
C-H: OCc1cc[c]c2ccc(S)cc12 + [H], 473
C-H: OCc1cccc2[c]cc(S)cc12 + [H], 473
C-H: OCc1cccc2c[c]c(S)cc12 + [H], 474
S-H: OCc1cccc2ccc([S])cc12 + [H], 335
C-H: OCc1cccc2ccc(S)[c]c12 + [H], 474